Deprotonation enthalpies (calculated, gas phase, 298.15 K, ±2 kJ/mol)

**CN(C)c1ccc(N)nn1**

ion formed,atom,deprotonation enthalpy (kJ/mol)
CN(C)c1ccc([NH-])nn1,N,1505

**CN(C)c1ccc(O)nn1**

ion formed,atom,deprotonation enthalpy (kJ/mol)
CN(C)c1ccc([O-])nn1,O,1447

**CN(C)c1ccc(S)nn1**

ion formed,atom,deprotonation enthalpy (kJ/mol)
CN(C)c1ccc([S-])nn1,S,1414